Distorted molecules: computed positions (bohr) and forces (hartree/bohr, ±0.00018); atoms in the order of the SMILES, hydrogens last

CN(CCl)C(=O)CCl:

Energy above the relaxed shape: 0.0072 hartree

Positions:
C1 -0.712 1.642 -3.202
N2 -0.484 0.233 -0.799
C3 -2.096 1.029 1.227
Cl4 -0.860 3.878 2.771
C5 1.666 -1.071 -0.487
O6 3.247 -1.551 -2.099
C7 2.016 -2.278 2.181
Cl8 -0.238 -4.870 2.749
H9 -0.096 3.584 -2.922
H10 0.443 0.772 -4.587
H11 -2.703 1.607 -3.772
H12 -2.261 -0.404 2.691
H13 -3.879 1.474 0.510
H14 3.878 -3.129 2.155
H15 1.790 -1.023 3.750

Forces:
C1 -0.0198 0.0039 0.0202
N2 -0.0154 0.0234 -0.0206
C3 0.0395 -0.0094 0.0086
Cl4 -0.0054 -0.0062 -0.0032
C5 0.0168 -0.0370 0.0303
O6 -0.0116 0.0123 0.0040
C7 -0.0041 -0.0156 -0.0176
Cl8 0.0114 0.0138 -0.0054
H9 -0.0008 0.0013 -0.0002
H10 0.0090 -0.0091 -0.0106
H11 0.0062 0.0013 -0.0003
H12 0.0018 0.0027 -0.0027
H13 -0.0259 0.0100 -0.0107
H14 -0.0011 -0.0005 0.0023
H15 -0.0006 0.0091 0.0059

C=C(C)[C@H]1C(=O)N[C@@H]1COC:

Energy above the relaxed shape: 0.0161 hartree

Positions:
C1 -4.231 -3.803 1.856
C2 -1.918 -3.535 1.060
C3 -0.565 -5.509 -0.513
C4 -0.380 -1.236 1.689
C5 2.372 -1.653 2.445
O6 3.520 -2.771 4.108
N7 3.147 -0.127 0.398
C8 0.779 0.279 -0.570
C9 0.043 3.052 -0.629
O10 1.580 4.271 -2.383
C11 1.160 6.901 -2.406
H12 -5.368 -5.481 1.359
H13 -5.207 -2.348 2.952
H14 0.226 -4.805 -2.242
H15 -1.829 -7.088 -0.887
H16 1.059 -6.242 0.634
H17 -1.366 -0.039 2.965
H18 4.918 0.236 -0.051
H19 0.408 -0.481 -2.424
H20 -1.991 3.384 -1.065
H21 0.268 3.927 1.289
H22 2.403 7.740 -3.829
H23 1.629 7.829 -0.592
H24 -0.818 7.291 -3.006

Forces:
C1 -0.0498 -0.0092 0.0093
C2 0.0436 0.0027 -0.0195
C3 0.0053 -0.0105 0.0309
C4 -0.0033 -0.0131 -0.0190
C5 0.0277 0.0049 0.0042
O6 -0.0172 0.0158 -0.0256
N7 0.0412 -0.0466 0.0635
C8 -0.0572 0.0308 -0.0149
C9 -0.0181 0.0100 0.0200
O10 0.0082 0.0058 -0.0029
C11 -0.0037 0.0088 -0.0098
H12 0.0086 0.0108 0.0036
H13 0.0058 -0.0056 -0.0019
H14 0.0007 0.0060 -0.0094
H15 0.0013 0.0004 -0.0029
H16 -0.0123 0.0042 -0.0100
H17 -0.0080 0.0112 0.0132
H18 0.0138 0.0099 -0.0145
H19 -0.0007 -0.0082 -0.0073
H20 0.0082 -0.0082 -0.0034
H21 0.0045 -0.0082 -0.0096
H22 -0.0015 -0.0049 0.0016
H23 -0.0069 -0.0077 -0.0042
H24 0.0098 0.0008 0.0088